# Proton affinities, computed (gas phase, 298.15 K, from a machine-learned potential, ±0.02 eV)

## CC(=O)C1CC(=O)N1

ion formed: atom | proton affinity (eV)
- CC(=O)C1CC(=[OH+])N1: O | 8.842
- CC(=[OH+])C1CC(=O)N1: O | 8.491

## CC(=O)C1CNC1=O

- CC(=O)C1CNC1=[OH+]: O | 8.867
- CC(=[OH+])C1CNC1=O: O | 8.598

## CC(=O)CC1C(=O)NC1c1ccc(F)cc1

- CC(=O)CC1C(=[OH+])NC1c1ccc(F)cc1: O | 9.478

## CC(=O)CC1CC(=O)N1

- CC(=O)CC1CC(=[OH+])N1: O | 9.124

## CC(=O)CC1NC(=O)C1c1ccco1

- CC(=O)CC1NC(=[OH+])C1c1ccco1: O | 9.156
- CC(=[OH+])CC1NC(=O)C1c1ccco1: O | 8.535

## CC(=O)NC1C(=O)NC1S

- CC(=[OH+])NC1C(=O)NC1S: O | 9.416
- CC(=O)NC1C(=[OH+])NC1S: O | 9.249

## CC(=O)NC1CC(=O)N1

- CC(=[OH+])NC1CC(=O)N1: O | 9.058
- CC(=O)NC1CC(=[OH+])N1: O | 9.043

## CC(=O)NC1CNC1=O

- CC(=[OH+])NC1CNC1=O: O | 9.447
- CC(=O)NC1CNC1=[OH+]: O | 9.362

## CC(=O)OC1C(=O)NC1c1ccc(N)cc1

- CC(=O)OC1C(=O)NC1c1ccc([NH3+])cc1: N | 9.065
- CC(=O)[OH+]C1C(=O)NC1c1ccc(N)cc1: O | 8.089

## CC(=O)OC1CC(=O)N1

- CC(=O)OC1CC(=[OH+])N1: O | 8.757
- CC(=[OH+])OC1CC(=O)N1: O | 8.353

## CC(=O)OC1NC(=O)C1C(F)F

- CC(=O)OC1NC(=[OH+])C1C(F)F: O | 8.621
- CC(=[OH+])OC1NC(=O)C1C(F)F: O | 8.266
- CC(=O)[OH+]C1NC(=O)C1C(F)F: O | 7.638

## CC(=O)OC1NC(=O)C1P(C)C

- CC(=O)OC1NC(=O)C1[PH+](C)C: P | 9.779
- CC(=O)OC1NC(=[OH+])C1P(C)C: O | 8.953
- CC(=[OH+])OC1NC(=O)C1P(C)C: O | 8.613